**Reaction enthalpies from bond strengths (computed, gas phase, 298.15 K, bond dissociation enthalpies in kcal/mol, from a machine-learned potential, ±0.5 kcal/mol)**

CC(=O)CN1C=CCC1 + O (water) → CO (methanol) + O=CCN1C=CCC1; broken C-C in CC(=O)CN1C=CCC1 83.4, O-H in O (water) 118.6; formed C-O in CO (methanol) 91.8, C-H in O=CCN1C=CCC1 88.0; ΔH 202.0 - 179.8 = 22.2 kcal/mol